**Bond dissociation enthalpy by substituent, calculated (isolated molecules, 298.15 K, ±2 kJ/mol)**

substituent: molecule, product, bond dissociation enthalpy (kJ/mol)
trifluoromethoxy: O=C(CF)OC(F)(F)F, O=[C]OC(F)(F)F + [CH2]F, 376.9
ethyl: CCC(=O)CF, CC[C]=O + [CH2]F, 349.0
fluoromethyl: O=C(CF)CF, O=[C]CF + [CH2]F, 345.7
H: O=CCF, [CH]=O + [CH2]F, 343.6
fluoro: O=C(F)CF, O=[C]F + [CH2]F, 388.7
vinyl: C=CC(=O)CF, C=C[C]=O + [CH2]F, 344.8
2-oxopropyl: CC(=O)CC(=O)CF, CC(=O)C[C]=O + [CH2]F, 352.5
methoxy: COC(=O)CF, CO[C]=O + [CH2]F, 380.5
2-hydroxyethyl: O=C(CF)CCO, O=[C]CCO + [CH2]F, 352.0
phenyl: O=C(CF)c1ccccc1, O=[C]c1ccccc1 + [CH2]F, 341.4
methoxymethyl: COCC(=O)CF, COC[C]=O + [CH2]F, 342.8
aminomethyl: NCC(=O)CF, NC[C]=O + [CH2]F, 346.0
carboxy: O=C(O)C(=O)CF, O=[C]C(=O)O + [CH2]F, 353.7
chloro: O=C(Cl)CF, O=[C]Cl + [CH2]F, 351.3
hydroxymethyl: O=C(CO)CF, O=[C]CO + [CH2]F, 357.1
ethynyl: C#CC(=O)CF, C#C[C]=O + [CH2]F, 339.5
oxiranyl: O=C(CF)C1CO1, O=[C]C1CO1 + [CH2]F, 347.9
benzyl: O=C(CF)Cc1ccccc1, O=[C]Cc1ccccc1 + [CH2]F, 349.8
formyl: O=CC(=O)CF, O=[C]C=O + [CH2]F, 335.5
acetoxy: CC(=O)OC(=O)CF, CC(=O)O[C]=O + [CH2]F, 367.0

2-thienyl: ClC(Cc1ccccc1)c1cccs1, Cl[C](Cc1ccccc1)c1cccs1 + [H], 351.4
isopropyl: CC(C)C(Cl)Cc1ccccc1, CC(C)[C](Cl)Cc1ccccc1 + [H], 403.0
chloromethyl: ClCC(Cl)Cc1ccccc1, ClC[C](Cl)Cc1ccccc1 + [H], 397.9
H: ClCCc1ccccc1, Cl[CH]Cc1ccccc1 + [H], 410.1
fluoro: FC(Cl)Cc1ccccc1, F[C](Cl)Cc1ccccc1 + [H], 411.6
ethyl: CCC(Cl)Cc1ccccc1, CC[C](Cl)Cc1ccccc1 + [H], 404.6
bromo: ClC(Br)Cc1ccccc1, Cl[C](Br)Cc1ccccc1 + [H], 399.7